Computed tautomeric equilibria (gas phase, 298.15 K, ±1.7 kJ/mol):

{"tautomer_a": "Nc1ncc(Br)cn1", "tautomer_b": "N=c1ncc(Br)c[nH]1", "delta_h_a_to_b_kj_per_mol": 78.5, "delta_g_a_to_b_kj_per_mol": 77.7}
{"tautomer_a": "C=CCOC(=O)CCF", "tautomer_b": "C=CCOC(O)=CCF", "delta_h_a_to_b_kj_per_mol": 101.2, "delta_g_a_to_b_kj_per_mol": 99.5}
{"tautomer_a": "NCC1CC(S)C(=O)O1", "tautomer_b": "NCC1CC(S)=C(O)O1", "delta_h_a_to_b_kj_per_mol": 84.8, "delta_g_a_to_b_kj_per_mol": 84.4}
{"tautomer_a": "NCC1CC(S)C(=O)O1", "tautomer_b": "NCC1CC(=S)C(O)O1", "delta_h_a_to_b_kj_per_mol": 96.2, "delta_g_a_to_b_kj_per_mol": 100.4}
{"tautomer_a": "NCC1CC(S)C(=O)O1", "tautomer_b": "NCC1C=C(S)C(O)O1", "delta_h_a_to_b_kj_per_mol": 89.4, "delta_g_a_to_b_kj_per_mol": 90.1}